**Calculated enthalpies of homolysis (isolated molecules, 298.15 K, some bonds left out, from a machine-learned potential, ±0.02 eV)**

CSC(O)C(=O)CO

bond  radicals formed                             enthalpy of homolysis (eV)
C-S   C[S] + O=C([CH]O)CO                         2.417
C-S   [CH3] (methyl radical) + O=C(CO)C(O)[S]     3.285
C-H   CS[C](O)C(=O)CO + [H] (hydrogen atom)       3.349
C-H   CSC(O)C(=O)[CH]O + [H] (hydrogen atom)      3.466
C-O   CS[CH]C(=O)CO + [OH] (hydroxyl radical)     3.469
C-C   CS[CH]O + O=[C]CO                           3.480
C-C   CSC(O)[C]=O + [CH2]O                        3.691
C-O   [CH2]C(=O)C(O)SC + [OH] (hydroxyl radical)  3.807
C-H   [CH2]SC(O)C(=O)CO + [H] (hydrogen atom)     4.137
O-H   CSC([O])C(=O)CO + [H] (hydrogen atom)       4.581
O-H   CSC(O)C(=O)C[O] + [H] (hydrogen atom)       4.649

NCOC[N+](=O)[O-]

bond  radicals formed                              enthalpy of homolysis (eV)
C-N   [CH2]OCN + O=[N+][O-]                        2.549
C-O   [CH2]N + [O]C[N+](=O)[O-]                    3.736
C-O   NC[O] + [CH2][N+](=O)[O-]                    3.758
C-H   NCO[CH][N+](=O)[O-] + [H] (hydrogen atom)    3.943
C-N   [NH2] (amino radical) + [CH2]OC[N+](=O)[O-]  3.952
C-H   N[CH]OC[N+](=O)[O-] + [H] (hydrogen atom)    4.149
N-H   [NH]COC[N+](=O)[O-] + [H] (hydrogen atom)    4.431

COC(=N)CC(F)F

bond  radicals formed                          enthalpy of homolysis (eV)
C-O   [CH3] (methyl radical) + N=C([O])CC(F)F  3.430
C-C   [CH2]C(=N)OC + F[CH]F                    3.841
C-C   CO[C]=N + [CH2]C(F)F                     4.141
C-H   COC(=N)[CH]C(F)F + [H] (hydrogen atom)   4.178
C-O   C[O] (methoxy radical) + N=[C]CC(F)F     4.285
N-H   COC(=[N])CC(F)F + [H] (hydrogen atom)    4.301
C-H   [CH2]OC(=N)CC(F)F + [H] (hydrogen atom)  4.379
C-H   COC(=N)C[C](F)F + [H] (hydrogen atom)    4.454
C-F   COC(=N)C[CH]F + [F] (fluorine atom)      5.243

O=[N+]([O-])CCCCCF

bond  radicals formed                              enthalpy of homolysis (eV)
C-N   O=[N+][O-] + [CH2]CCCCF                      2.702
C-C   [CH2]CC[N+](=O)[O-] + [CH2]CF                3.928
C-C   [CH2][N+](=O)[O-] + [CH2]CCCF                3.939
C-C   [CH2]C[N+](=O)[O-] + [CH2]CCF                3.942
C-C   [CH2]CCC[N+](=O)[O-] + [CH2]F                3.985
C-H   O=[N+]([O-])[CH]CCCCF + [H] (hydrogen atom)  4.201
C-H   O=[N+]([O-])CC[CH]CCF + [H] (hydrogen atom)  4.302
C-H   O=[N+]([O-])CCC[CH]CF + [H] (hydrogen atom)  4.308
C-H   O=[N+]([O-])C[CH]CCCF + [H] (hydrogen atom)  4.309
C-H   O=[N+]([O-])CCCC[CH]F + [H] (hydrogen atom)  4.321
C-F   [CH2]CCCC[N+](=O)[O-] + [F] (fluorine atom)  4.922

COC1CCCC(F)O1

bond  radicals formed                          enthalpy of homolysis (eV)
C-O   [CH3] (methyl radical) + [O]C1CCCC(F)O1  3.629
C-O   C[O] (methoxy radical) + FC1CCC[CH]O1    3.942
C-H   CO[C]1CCCC(F)O1 + [H] (hydrogen atom)    4.158
C-H   [CH2]OC1CCCC(F)O1 + [H] (hydrogen atom)  4.235
C-H   COC1CCC[C](F)O1 + [H] (hydrogen atom)    4.260
C-H   COC1C[CH]CC(F)O1 + [H] (hydrogen atom)   4.315
C-H   COC1[CH]CCC(F)O1 + [H] (hydrogen atom)   4.408
C-F   COC1CCC[CH]O1 + [F] (fluorine atom)      5.101

C=CCC(=C=O)C(N)=O

bond  radicals formed                              enthalpy of homolysis (eV)
C-C   [CH2]C=C (allyl radical) + NC(=O)[C]=C=O     3.483
C-H   C=C[CH]C(=C=O)C(N)=O + [H] (hydrogen atom)   3.513
C-C   C=CC[C]=C=O + N[C]=O                         3.977
C-C   [CH]=C (vinyl radical) + [CH2]C(=C=O)C(N)=O  3.978
C-N   C=CCC([C]=O)=C=O + [NH2] (amino radical)     4.170
C-H   C=[C]CC(=C=O)C(N)=O + [H] (hydrogen atom)    4.695
N-H   C=CCC(=C=O)C([NH])=O + [H] (hydrogen atom)   4.706
C-H   [CH]=CCC(=C=O)C(N)=O + [H] (hydrogen atom)   4.816